**Conformers (computed, isolated molecules, atoms numbered as in the SMILES, hydrogens last, machine-learned potential, ±0.1 kcal/mol)**

**C=C[C@H](O/C=C/C(C)C)[C@H]1CO1**

conformer: shape | energy above the lowest (kcal/mol)
1: C1-C2-C3-O4 3°; C2-C3-O4-C5 83°; C3-O4-C5-C6 -8°; C5-C6-C7-C8 -119°; C2-C3-C10-C11 -141° | 0.00
2: C1-C2-C3-O4 5°; C2-C3-O4-C5 85°; C3-O4-C5-C6 -10°; C5-C6-C7-C8 -115°; C2-C3-C10-C11 108° | 0.63
3: C1-C2-C3-O4 -135°; C2-C3-O4-C5 76°; C3-O4-C5-C6 0°; C5-C6-C7-C8 2°; C2-C3-C10-C11 -37° | 1.10
4: C1-C2-C3-O4 -122°; C2-C3-O4-C5 69°; C3-O4-C5-C6 -180°; C5-C6-C7-C8 -121°; C2-C3-C10-C11 -37° | 1.26
5: C1-C2-C3-O4 -135°; C2-C3-O4-C5 81°; C3-O4-C5-C6 -5°; C5-C6-C7-C8 125°; C2-C3-C10-C11 103° | 1.33

**C=C[C@H](O/C=C/C(C)C)[C@@H]1CO1**

1: C1-C2-C3-O4 4°; C2-C3-O4-C5 170°; C3-O4-C5-C6 -175°; C5-C6-C7-C8 -117°; C2-C3-C10-C11 -85° | 0.00
2: C1-C2-C3-O4 -126°; C2-C3-O4-C5 164°; C3-O4-C5-C6 3°; C5-C6-C7-C8 117°; C2-C3-C10-C11 -70° | 0.06
3: C1-C2-C3-O4 7°; C2-C3-O4-C5 82°; C3-O4-C5-C6 -8°; C5-C6-C7-C8 0°; C2-C3-C10-C11 -85° | 0.12
4: C1-C2-C3-O4 1°; C2-C3-O4-C5 160°; C3-O4-C5-C6 7°; C5-C6-C7-C8 -1°; C2-C3-C10-C11 -73° | 0.37
5: C1-C2-C3-O4 -124°; C2-C3-O4-C5 155°; C3-O4-C5-C6 7°; C5-C6-C7-C8 0°; C2-C3-C10-C11 126° | 0.90

**C=C[C@H](O/C=C\C(C)C)[C@@H]1CO1**

1: C1-C2-C3-O4 1°; C2-C3-O4-C5 167°; C3-O4-C5-C6 172°; C5-C6-C7-C8 -148°; C2-C3-C10-C11 -86° | 0.00
2: C1-C2-C3-O4 -126°; C2-C3-O4-C5 170°; C3-O4-C5-C6 179°; C5-C6-C7-C8 -119°; C2-C3-C10-C11 -87° | 0.46
3: C1-C2-C3-O4 -122°; C2-C3-O4-C5 68°; C3-O4-C5-C6 -167°; C5-C6-C7-C8 -112°; C2-C3-C10-C11 136° | 0.65
4: C1-C2-C3-O4 -112°; C2-C3-O4-C5 -49°; C3-O4-C5-C6 160°; C5-C6-C7-C8 -117°; C2-C3-C10-C11 141° | 2.23

**CN(C)[C@@H]1C=C[C@H](CCO)C=C1**

1: C1-N2-C4-C5 178°; C6-C7-C8-C9 -77°; C7-C8-C9-O10 66°; C8-C9-O10-H27 -89°; hydrogen bond O10-H···N2 1.91 Å | 0.00
2: C1-N2-C4-C5 -163°; C6-C7-C8-C9 -62°; C7-C8-C9-O10 -72°; C8-C9-O10-H27 63° | 1.18
3: C1-N2-C4-C5 -165°; C6-C7-C8-C9 -62°; C7-C8-C9-O10 -179°; C8-C9-O10-H27 -180° | 2.37
4: C1-N2-C4-C5 -164°; C6-C7-C8-C9 -63°; C7-C8-C9-O10 -177°; C8-C9-O10-H27 -63° | 2.61
5: C1-N2-C4-C5 -69°; C6-C7-C8-C9 63°; C7-C8-C9-O10 57°; C8-C9-O10-H27 65° | 2.68

**O=C(NC1C[C@H]2CCCC[C@@H]2C1)[C@H]1CCCSC1**

1: O1-C2-N3-C4 -2°; C2-N3-C4-C5 -77°; O1-C2-C13-C14 -60°; C5 on C6 equatorial; C12 on C11 equatorial; C2 on C13 equatorial | 0.00
2: O1-C2-N3-C4 -3°; C2-N3-C4-C5 57°; O1-C2-C13-C14 -57°; C5 on C6 equatorial; C12 on C11 equatorial; C2 on C13 equatorial | 0.35
3: O1-C2-N3-C4 1°; C2-N3-C4-C5 -173°; O1-C2-C13-C14 -62°; C5 on C6 equatorial; C12 on C11 equatorial; C2 on C13 equatorial | 0.55
4: O1-C2-N3-C4 -1°; C2-N3-C4-C5 -170°; O1-C2-C13-C14 124°; C5 on C6 equatorial; C12 on C11 equatorial; C2 on C13 equatorial | 2.67
5: O1-C2-N3-C4 178°; C2-N3-C4-C5 60°; O1-C2-C13-C14 -61°; C5 on C6 equatorial; C12 on C11 equatorial; C2 on C13 equatorial | 4.18

**O=C(N[C@H]1C[C@@H]2CCCC[C@@H]2C1)[C@H]1CCCSC1**

1: O1-C2-N3-C4 -2°; C2-N3-C4-C5 -64°; O1-C2-C13-C14 -58°; C5 on C6 equatorial; C12 on C11 axial; C2 on C13 equatorial | 0.00
2: O1-C2-N3-C4 1°; C2-N3-C4-C5 114°; O1-C2-C13-C14 -64°; C5 on C6 equatorial; C12 on C11 axial; C2 on C13 equatorial | 0.27
3: O1-C2-N3-C4 2°; C2-N3-C4-C5 82°; O1-C2-C13-C14 -59° | 2.93
4: O1-C2-N3-C4 5°; C2-N3-C4-C5 76°; O1-C2-C13-C14 113° | 4.35